Geometry (calculated, gas phase, Å, at the energy minimum)

25
C7H16N2
H -2.5112 -0.1392 1.4766
H 2.6922 -0.3116 0.7478
N -0.0699 0.8899 1.3187
H -1.1586 0.9095 -1.7860
H 2.5223 1.2727 -1.7735
C -1.8538 0.6102 -1.0033
C 0.7738 -1.3822 0.8804
C 1.1302 -0.0112 -0.7584
H -1.8020 -1.7555 1.3447
C 0.0039 -0.1713 0.3166
H 0.3732 -2.3057 0.4689
C 1.6514 1.3607 -1.1232
H -2.7769 0.2816 -1.4791
H 0.7662 0.9065 1.8874
H 0.9061 1.9599 -1.6480
H -3.1372 -1.2999 0.2827
H 1.9618 1.9111 -0.2341
H -2.0922 1.4884 -0.3852
H -0.1470 1.8008 0.8837
N -1.2954 -0.4906 -0.2398
C -2.2368 -0.9351 0.7757
C 2.0304 -0.9085 0.1188
H 2.6221 -1.6665 -0.3882
H 0.8159 -0.5581 -1.6484
H 0.8316 -1.4561 1.9652

Structure: C[C@H]1CC[C@]1(N)N(C)C

31
C10H16N2O3
H 1.1295 1.4611 2.2791
C -2.7547 2.1913 2.2633
H 2.3491 -0.3547 -2.9603
N -0.8869 0.1265 0.2121
O -3.1853 1.2796 2.9261
C 0.2454 -3.2731 -0.8765
H 0.6849 3.9462 1.0631
O 0.7872 -1.1674 0.9645
H -1.7066 0.2041 -0.3631
H 0.8762 0.5096 -2.5172
C -0.0856 -0.9678 0.1314
H 2.3012 -2.5450 -0.8497
H 1.9955 -3.5474 -2.2887
C 0.5193 1.7800 1.4402
H -0.9972 0.4208 2.2765
H -0.1300 3.5135 2.5922
H -3.0964 3.2321 2.3286
C 1.5438 -0.3028 -2.2271
H 1.0769 1.6227 0.5207
H -0.3247 -3.9930 -1.4602
O -1.2062 3.2280 0.8464
H 0.3869 -1.8748 -3.1279
C 0.0429 3.2204 1.5528
C -0.2998 -1.8413 -1.0762
C 1.5533 -2.8524 -1.5781
C -0.8033 0.9924 1.3698
H 1.9871 -0.0564 -1.2617
C 0.8150 -1.6259 -2.1558
N -1.8192 2.0268 1.2581
H 0.3255 -3.6076 0.1537
H -1.3240 -1.7454 -1.4362

Structure: C[C@H]1CC[C@H]1C(=O)N[C@H]1CCON1C=O

31
C10H16N2O3
H -0.1954 -2.7614 1.1414
N 1.4853 2.1063 -1.5370
C -0.5008 1.3563 -2.5624
H 0.5725 1.1570 0.5180
H 1.3256 -2.9244 3.1414
H -3.0342 -0.6699 2.1885
O -1.0305 -1.1245 -0.9293
C 1.0421 -1.9599 2.7197
H -1.4262 1.5020 -2.0124
C -1.5742 -2.3154 2.7514
N 0.1194 0.6806 -0.2420
C 2.7940 2.0079 -1.9689
H 1.8491 -1.6338 2.0620
H -0.6566 0.0908 2.0862
O 0.7929 3.2236 -2.0455
H -0.7518 3.3974 -3.3581
C -2.2853 -1.3462 1.7839
H -1.9381 -3.3384 2.8092
H -0.6606 0.5980 -3.3219
H 0.9623 -1.2456 3.5406
H 3.1646 2.9661 -2.3542
H -2.6839 -1.8668 0.9159
C -0.9076 -0.7480 1.4333
C -0.6307 -0.4282 -0.0077
H 0.6693 2.5185 -3.9883
C 0.6109 0.9455 -1.5782
C 0.0202 2.6717 -3.1218
O 3.4557 1.0044 -1.8586
H -1.5106 -1.8997 3.7578
C -0.2667 -2.0579 1.9725
H 1.1893 0.0942 -1.9354

Structure: C[C@H]1CC[C@@H]1C(=O)N[C@H]1CCON1C=O

31
C10H16N2O3
H 3.8320 1.0341 1.5273
C -1.8208 -1.6953 -2.0492
H 1.6557 1.3733 0.3928
H -2.7904 -2.1429 -2.2555
H -0.2884 1.8873 1.8920
C 2.9719 0.4499 1.8460
H 3.0479 -1.8091 1.6398
H -1.7845 -1.0533 -4.1561
C 0.3783 -0.8867 -0.0268
C 0.7166 1.7553 2.2968
H -2.3485 2.5543 -1.5441
H -0.3313 -0.6201 -3.1923
N -1.8579 0.5687 -1.4722
C 2.7122 -0.9013 1.1456
O 0.8558 -1.0600 -1.1338
C -2.2402 1.7076 -0.8573
H -2.9207 -0.8480 -0.3632
C -1.4096 -0.7613 -3.1805
C 1.2080 -0.5890 1.1888
C -1.9475 -0.7516 -0.8431
H -1.2664 -0.5045 1.0854
N -0.9743 -0.9011 0.2063
C 1.5747 0.9147 1.3807
H 0.6349 1.2862 3.2790
H -1.0869 -2.4732 -1.8693
H 0.7341 -0.9738 2.0940
O -2.0587 0.4784 -2.8622
H 3.0548 -0.8968 0.1130
O -2.3980 1.7734 0.3515
H 1.1519 2.7454 2.4359
H 2.9954 0.3393 2.9308

Structure: C[C@H]1CC[C@@H]1C(=O)N[C@@H]1CCON1C=O

34
C16H18
C -1.5240 -0.6462 1.3840
C -1.3185 -1.9369 0.5624
H -2.0339 0.7251 -0.1894
C -4.0700 -0.6768 0.9170
H -3.8590 -0.8364 -0.1416
C -1.3766 0.6938 0.6809
C 1.0267 1.2844 1.1941
H 5.5019 1.2834 -2.5099
H 3.0784 1.7239 1.5734
H 1.4414 0.3768 -3.5415
C 1.7801 0.8627 -1.4666
H -4.9872 -1.2164 1.1539
C 2.1866 0.6557 -2.8078
C 0.4299 0.7141 -1.0616
H -1.6877 1.4992 1.3519
H -3.1868 -1.0341 2.8407
H -0.3346 -2.3992 0.5834
C 4.1028 1.3762 -0.9067
C 0.0431 0.9157 0.2401
H 4.8412 1.6564 -0.1666
C -2.9312 -1.1714 1.7897
H -0.8703 -0.6705 2.2591
H -2.0501 -3.1354 2.2469
C 2.7536 1.2287 -0.5031
C -2.4472 -2.5876 1.3939
H 0.7248 1.4498 2.2211
H -0.3066 0.4352 -1.8062
C 4.4694 1.1682 -2.2115
C 2.3392 1.4378 0.8362
H -3.1625 -3.2179 0.8671
C 3.5001 0.8044 -3.1723
H -4.2575 0.3871 1.0651
H 3.7986 0.6431 -4.1986
H -1.6144 -1.7929 -0.4773

Structure: C[C@H]1CC[C@H]1Cc1ccc2ccccc2c1

34
C16H18
H 5.3114 1.1711 2.0656
C -2.0440 0.6366 0.2160
H 0.5469 -1.3538 -1.0436
H 1.1252 -0.7170 3.3470
H -2.9179 -1.4822 -3.4401
C 4.3006 1.2110 1.6849
C 3.2986 0.5229 2.3195
C 4.0170 1.9751 0.5313
H 0.1477 1.9575 -0.7067
H -3.8623 0.1506 -1.7898
H -1.1579 -0.6251 2.4453
C -2.3061 -0.6762 -0.5047
C 2.7387 2.0369 0.0388
C -0.3594 -0.0831 1.9542
C 0.3556 1.3708 0.1808
H 2.5181 2.6228 -0.8441
H -4.4509 -1.2857 -0.9293
C -1.4643 -1.0128 -1.7593
H -2.7856 0.7752 1.0073
H -2.7867 -2.7003 -2.1558
H 4.8143 2.5130 0.0378
C 1.6845 1.3344 0.6732
C -0.6575 0.6756 0.7931
H -2.1694 1.4584 -0.4928
H 3.5096 -0.0639 3.2040
C 1.9709 0.5652 1.8293
H -0.4688 -2.7972 -1.0901
H -1.2249 -0.0799 -2.2791
H -2.2410 -1.5117 0.1988
C -3.5757 -0.8154 -1.3722
H 0.1857 -2.1328 -2.5875
C -0.2271 -1.8697 -1.6125
C 0.9123 -0.1367 2.4584
C -2.7373 -1.6336 -2.3779

Structure: C[C@H]1CC[C@@H]1Cc1ccc2ccccc2c1